**Conformers, calculated (gas phase, atoms numbered as in the SMILES, hydrogens last, from a machine-learned potential, ±0.1 kcal/mol)**

C[C@H]1CCC[C@]2(C)O[C@H](C#N)[C@H]12:

conformer: shape; relative energy (kcal/mol)
1: differs in other angles; 0.00
2: differs in other angles; 0.39
3: differs in other angles; 1.50

C[C@H]1CCC[C@]2(C)O[C@@H](C#N)[C@@H]12:

conformer: shape | relative energy (kcal/mol)
1: C1 on C2 axial; C7 on C6 axial; O8 on C6 equatorial; C9 on C12 equatorial | 0.00
2: differs in other angles | 1.39

C[C@H]1CCC[C@]2(F)CC[C@H](Nc3cc[nH]c3)CN[C@H]12:

1: C9-C10-N11-C12 154°; C10-N11-C12-C13 -172°; C1 on C2 axial; F7 on C6 axial; C8 on C6 equatorial; N18 on C19 axial | 0.00
2: C9-C10-N11-C12 61°; C10-N11-C12-C13 59°; C1 on C2 axial; F7 on C6 axial; C8 on C6 equatorial; N18 on C19 axial | 0.18
3: C9-C10-N11-C12 59°; C10-N11-C12-C13 50°; C1 on C2 axial; F7 on C6 axial; C8 on C6 equatorial; N18 on C19 axial | 0.22
4: C9-C10-N11-C12 156°; C10-N11-C12-C13 5°; C1 on C2 axial; F7 on C6 axial; C8 on C6 equatorial; N18 on C19 axial | 1.13
5: C9-C10-N11-C12 61°; C10-N11-C12-C13 34°; C1 on C2 axial; F7 on C6 axial; C8 on C6 equatorial; N18 on C19 axial | 2.15

C[C@H]1CCC[C@]2(O)CC[C@@H]12:

1: C5-C6-O7-H21 -77°; C1 on C2 axial; O7 on C6 axial; C8 on C6 equatorial; C9 on C10 equatorial | 0.00
2: C5-C6-O7-H21 48°; C1 on C2 axial; O7 on C6 axial; C8 on C6 equatorial; C9 on C10 equatorial | 1.07
3: C5-C6-O7-H21 -72° | 1.82
4: C5-C6-O7-H21 46° | 2.69

C[C@H]1CCC[C@@]2(O)CC[C@H]12:

1: C5-C6-O7-H21 75°; C1 on C2 equatorial; O7 on C6 axial; C8 on C6 equatorial; C9 on C10 equatorial | 0.00
2: C5-C6-O7-H21 -180°; C1 on C2 equatorial; O7 on C6 axial; C8 on C6 equatorial; C9 on C10 equatorial | 0.65
3: C5-C6-O7-H21 72° | 4.26
4: C5-C6-O7-H21 -51° | 4.80

C[C@H]1CCC[C@@]2(O)CC[C@@H]12:

conformer: shape; relative energy (kcal/mol)
1: C5-C6-O7-H21 -174°; 0.00
2: C5-C6-O7-H21 -48°; 1.04
3: C5-C6-O7-H21 178°; 3.49
4: C5-C6-O7-H21 -176°; 4.94
5: C5-C6-O7-H21 61°; 4.96